## Conformers of CC(=O)/C=C\C(C)(C)C (computed, gas phase, atoms numbered as in the SMILES, hydrogens last, ±0.1 kcal/mol)

conformer: shape, relative energy (kcal/mol)
1: C1-C2-C4-C5 177°; C4-C5-C6-C7 63°, 0.00
2: C1-C2-C4-C5 164°; C4-C5-C6-C7 -171°, 0.07